**Conformers, computed (gas phase, atoms numbered as in the SMILES, hydrogens last, ±0.004 eV)**

COc1ccc(/C=C/C=C\C=C\[Si](C)(C)C)cc1

conformer: shape, ΔE (eV)
- 1: C1-O2-C3-C4 0°; C5-C6-C7-C8 179°; C7-C8-C9-C10 180°; C9-C10-C11-C12 -180°; C11-C12-Si13-C14 119°, 0.000
- 2: C1-O2-C3-C4 180°; C5-C6-C7-C8 173°; C7-C8-C9-C10 179°; C9-C10-C11-C12 -179°; C11-C12-Si13-C14 0°, 0.009

C=CCCc1cccc(S)c1

- 1: C1-C2-C3-C4 117°; C2-C3-C4-C5 61°; C3-C4-C5-C6 76°; C8-C9-S10-H22 180°, 0.000
- 2: C1-C2-C3-C4 -119°; C2-C3-C4-C5 -178°; C3-C4-C5-C6 -92°; C8-C9-S10-H22 0°, 0.001
- 3: C1-C2-C3-C4 -117°; C2-C3-C4-C5 -178°; C3-C4-C5-C6 89°; C8-C9-S10-H22 -178°, 0.002
- 4: C1-C2-C3-C4 -119°; C2-C3-C4-C5 -178°; C3-C4-C5-C6 -85°; C8-C9-S10-H22 175°, 0.004
- 5: C1-C2-C3-C4 0°; C2-C3-C4-C5 -180°; C3-C4-C5-C6 -90°; C8-C9-S10-H22 174°, 0.010

CCC(CC(F)(F)F)(OC)OC

- 1: C1-C2-C3-C4 -59°; C2-C3-C4-C5 -60°; C3-C4-C5-F6 -176°; C2-C3-O9-C10 57°; C2-C3-O11-C12 -178°, 0.000
- 2: C1-C2-C3-C4 -57°; C2-C3-C4-C5 -56°; C3-C4-C5-F6 -58°; C2-C3-O9-C10 -55°; C2-C3-O11-C12 178°, 0.060
- 3: C1-C2-C3-C4 69°; C2-C3-C4-C5 -137°; C3-C4-C5-F6 -174°; C2-C3-O9-C10 179°; C2-C3-O11-C12 -59°, 0.129
- 4: C1-C2-C3-C4 170°; C2-C3-C4-C5 69°; C3-C4-C5-F6 -176°; C2-C3-O9-C10 61°; C2-C3-O11-C12 170°, 0.186
- 5: C1-C2-C3-C4 64°; C2-C3-C4-C5 -177°; C3-C4-C5-F6 -171°; C2-C3-O9-C10 -162°; C2-C3-O11-C12 57°, 0.230

FC(F)/C=C/C=C/C=C/Cc1ccccc1

- 1: F1-C2-C4-C5 121°; C4-C5-C6-C7 180°; C6-C7-C8-C9 -180°; C8-C9-C10-C11 1°; C9-C10-C11-C12 89°, 0.000
- 2: F1-C2-C4-C5 124°; C4-C5-C6-C7 179°; C6-C7-C8-C9 179°; C8-C9-C10-C11 -121°; C9-C10-C11-C12 -131°, 0.042
- 3: F1-C2-C4-C5 6°; C4-C5-C6-C7 -180°; C6-C7-C8-C9 -179°; C8-C9-C10-C11 120°; C9-C10-C11-C12 -68°, 0.043
- 4: F1-C2-C4-C5 123°; C4-C5-C6-C7 -26°; C6-C7-C8-C9 179°; C8-C9-C10-C11 0°; C9-C10-C11-C12 -90°, 0.130
- 5: F1-C2-C4-C5 122°; C4-C5-C6-C7 -180°; C6-C7-C8-C9 30°; C8-C9-C10-C11 0°; C9-C10-C11-C12 87°, 0.140

FC(F)/C=C/C=C/C=C\Cc1ccccc1

- 1: F1-C2-C4-C5 121°; C4-C5-C6-C7 179°; C6-C7-C8-C9 179°; C8-C9-C10-C11 117°; C9-C10-C11-C12 -76°, 0.000
- 2: F1-C2-C4-C5 -124°; C4-C5-C6-C7 -180°; C6-C7-C8-C9 -180°; C8-C9-C10-C11 110°; C9-C10-C11-C12 122°, 0.021
- 3: F1-C2-C4-C5 121°; C4-C5-C6-C7 180°; C6-C7-C8-C9 178°; C8-C9-C10-C11 -20°; C9-C10-C11-C12 111°, 0.051
- 4: F1-C2-C4-C5 7°; C4-C5-C6-C7 -180°; C6-C7-C8-C9 180°; C8-C9-C10-C11 -67°; C9-C10-C11-C12 147°, 0.072
- 5: F1-C2-C4-C5 -5°; C4-C5-C6-C7 -180°; C6-C7-C8-C9 -180°; C8-C9-C10-C11 85°; C9-C10-C11-C12 43°, 0.078

FC(F)/C=C/C=C\C=C\Cc1ccccc1

- 1: F1-C2-C4-C5 126°; C4-C5-C6-C7 180°; C6-C7-C8-C9 -179°; C8-C9-C10-C11 0°; C9-C10-C11-C12 -89°, 0.000
- 2: F1-C2-C4-C5 125°; C4-C5-C6-C7 179°; C6-C7-C8-C9 -179°; C8-C9-C10-C11 121°; C9-C10-C11-C12 -52°, 0.019
- 3: F1-C2-C4-C5 -6°; C4-C5-C6-C7 -179°; C6-C7-C8-C9 179°; C8-C9-C10-C11 -121°; C9-C10-C11-C12 -99°, 0.023
- 4: F1-C2-C4-C5 126°; C4-C5-C6-C7 -41°; C6-C7-C8-C9 173°; C8-C9-C10-C11 7°; C9-C10-C11-C12 85°, 0.107